# Computed bond lengths and angles (gas phase, atoms numbered as in the SMILES, hydrogens last)

## OB(O)C=C=CB(O)O

| bond | length (Å) |
| --- | --- |
| O1-B2 | 1.363 |
| B2-O3 | 1.358 |
| B2-C4 | 1.561 |
| C4=C5 | 1.311 |
| C5=C6 | 1.311 |
| C6-B7 | 1.561 |
| B7-O8 | 1.363 |
| B7-O9 | 1.358 |

| angle | value (degrees) |
| --- | --- |
| O1-B2-O3 | 119.1 |
| O1-B2-C4 | 122.9 |
| O3-B2-C4 | 118.0 |
| B2-C4-C5 | 120.4 |
| C4-C5-C6 | 174.4 |
| C5-C6-B7 | 120.4 |
| C6-B7-O8 | 122.9 |
| C6-B7-O9 | 118.1 |
| O8-B7-O9 | 119.1 |

## C#C/C=C/[C@@H](OC=C)c1ccccc1

| bond | length (Å) |
| --- | --- |
| C1#C2 | 1.208 |
| C2-C3 | 1.425 |
| C3=C4 | 1.337 |
| C4-C5 | 1.499 |
| C5-O6 | 1.417 |
| O6-C7 | 1.358 |
| C7=C8 | 1.332 |
| C5-C9 | 1.516 |
| C9:C10 | 1.392 |
| C10:C11 | 1.389 |
| C11:C12 | 1.392 |
| C12:C13 | 1.389 |
| C13:C14 | 1.392 |
| C14:C9 | 1.391 |

| angle | value (degrees) |
| --- | --- |
| C1-C2-C3 | 178.6 |
| C2-C3-C4 | 122.6 |
| C3-C4-C5 | 124.5 |
| C4-C5-O6 | 108.1 |
| C4-C5-C9 | 109.9 |
| O6-C5-C9 | 112.4 |
| C5-O6-C7 | 117.0 |
| O6-C7-C8 | 128.2 |
| C5-C9-C10 | 120.2 |
| C5-C9-C14 | 120.2 |
| C10-C9-C14 | 119.6 |
| C9-C10-C11 | 120.1 |
| C10-C11-C12 | 120.2 |
| C11-C12-C13 | 119.8 |

## N#CCO/C=C\F

| bond | length (Å) |
| --- | --- |
| N1#C2 | 1.155 |
| C2-C3 | 1.471 |
| C3-O4 | 1.415 |
| O4-C5 | 1.360 |
| C5=C6 | 1.329 |
| C6-F7 | 1.345 |

| angle | value (degrees) |
| --- | --- |
| N1-C2-C3 | 179.6 |
| C2-C3-O4 | 111.9 |
| C3-O4-C5 | 118.2 |
| O4-C5-C6 | 130.4 |
| C5-C6-F7 | 124.1 |